Enthalpies of isomers of C7H8ClN (calculated, gas phase, 298.15 K, machine-learned potential, ±0.018 eV)

| isomer | relative enthalpy (eV) |
| --- | --- |
| CCc1cc(Cl)ccn1 | 0.000 |
| C#CCCC[C@@H](Cl)C#N | 2.124 |